Calculated vibrations (isolated molecules, harmonic)

C/N=C(/COC(F)(F)F)SC, C5H8F3NOS

Harmonic vibrations (cm^-1): 21, 50, 64, 74, 128, 167, 182, 209, 234, 275, 319, 381, 442, 476, 516, 570, 617, 624, 669, 700, 741, 858, 968, 980, 995, 1059, 1099, 1100, 1143, 1207, 1212, 1246, 1304, 1318, 1360, 1404, 1433, 1481, 1490, 1497, 1507, 1509, 1669, 3009, 3062, 3073, 3096, 3143, 3150, 3159, 3176
Zero-point energy: 3.730 eV
Entropy at 298.15 K (vibrations below 60 cm^-1 counted as 60): 463.4 J/(mol K)
Rotational constants (GHz): 1.420, 0.656, 0.534

C[Si](C)(C)N(Br)C(=O)O, C4H10BrNO2Si

Harmonic vibrations (cm^-1): 32, 76, 121, 139, 147, 155, 168, 193, 199, 209, 228, 257, 274, 368, 447, 558, 625, 658, 688, 704, 705, 772, 778, 787, 863, 873, 877, 951, 1038, 1217, 1289, 1291, 1300, 1452, 1456, 1459, 1462, 1464, 1470, 1482, 1749, 3032, 3033, 3034, 3110, 3111, 3113, 3130, 3138, 3139, 3802
Zero-point energy: 3.882 eV
Entropy at 298.15 K (vibrations below 60 cm^-1 counted as 60): 468.8 J/(mol K)
Rotational constants (GHz): 1.199, 0.821, 0.577

COc1ccc(C/C(=N/O)OC(C)=O)cc1, C11H13NO4

Harmonic vibrations (cm^-1): 23, 32, 46, 63, 72, 102, 113, 162, 176, 208, 254, 273, 280, 346, 360, 380, 401, 415, 425, 459, 523, 543, 573, 587, 645, 668, 699, 737, 780, 822, 829, 845, 860, 930, 956, 976, 981, 1003, 1032, 1039, 1071, 1082, 1127, 1183, 1190, 1197, 1214, 1230, 1249, 1281, 1286, 1324, 1338, 1366, 1409, 1419, 1454, 1477, 1479, 1480, 1486, 1506, 1518, 1555, 1631, 1665, 1730, 1821, 3021, 3063, 3078, 3089, 3131, 3141, 3159, 3173, 3179, 3184, 3206, 3219, 3842
Zero-point energy: 6.253 eV
Entropy at 298.15 K (vibrations below 60 cm^-1 counted as 60): 534.4 J/(mol K)
Rotational constants (GHz): 0.973, 0.296, 0.263